Geometry (computed, gas phase, Å, at the energy minimum):

**CC(=O)CC/C(O)=C\C1CCC1, C10H16O2**

28
CC(=O)CC/C(O)=C\C1CCC1
C -2.1640 -1.8974 3.4471
C -1.0422 -1.9575 2.4476
O -0.0162 -2.5637 2.6882
C -1.2723 -1.2464 1.1351
C -0.2038 -1.4846 0.0668
C 1.0640 -0.7074 0.2773
O 1.9075 -1.1944 1.2342
C 1.4243 0.3932 -0.3954
C 0.6738 1.0761 -1.4785
C 0.3997 2.5985 -1.3469
C 0.6178 2.7274 -2.8689
C 1.4021 1.4001 -2.8101
H -2.5104 -0.8719 3.5686
H -3.0065 -2.4816 3.0753
H -1.8347 -2.3007 4.3990
H -1.3689 -0.1785 1.3506
H -2.2532 -1.5637 0.7701
H 0.0378 -2.5493 0.0329
H -0.6250 -1.2224 -0.9001
H 1.4322 -1.8612 1.7497
H 2.3740 0.8371 -0.1133
H -0.2655 0.5707 -1.7055
H -0.5538 2.9116 -0.9253
H 1.2092 3.0758 -0.7940
H 1.1326 3.6104 -3.2393
H -0.3189 2.6075 -3.4117
H 1.2992 0.6936 -3.6313
H 2.4612 1.5788 -2.6222

Rotational constants (GHz): 2.091, 0.387, 0.353

**CC(=O)CC/C(O)=C/c1ccc(Cl)cc1, C12H13ClO2**

28
CC(=O)CC/C(O)=C/c1ccc(Cl)cc1
C -4.4756 1.7356 -0.7512
C -3.0930 1.6835 -0.1675
O -2.9180 1.6531 1.0365
C -1.9450 1.6813 -1.1476
C -0.5663 1.9634 -0.5435
C 0.0667 0.7882 0.1430
O -0.5309 0.3631 1.2825
C 1.1691 0.1920 -0.3468
C 1.9074 -0.9536 0.1780
C 1.5779 -1.6368 1.3580
C 2.3344 -2.7180 1.7909
C 3.4318 -3.1329 1.0500
Cl 4.3754 -4.4811 1.5942
C 3.7854 -2.4782 -0.1213
C 3.0233 -1.3996 -0.5440
H -5.2141 1.5364 0.0181
H -4.6462 2.7278 -1.1711
H -4.5711 1.0197 -1.5666
H -2.1769 2.4178 -1.9207
H -1.9525 0.7106 -1.6530
H -0.6519 2.7912 0.1656
H 0.0996 2.2859 -1.3408
H -1.3415 0.8817 1.4177
H 1.5677 0.6242 -1.2550
H 0.7282 -1.3192 1.9387
H 2.0752 -3.2383 2.7011
H 4.6427 -2.8099 -0.6879
H 3.2984 -0.8880 -1.4573

Rotational constants (GHz): 1.804, 0.171, 0.162

**CC(=O)N/C=C(/C)O, C5H9NO2**

17
CC(=O)N/C=C(/C)O
C -2.3560 -1.9158 -0.1946
C -1.2522 -0.9867 0.2358
O -1.2504 -0.4925 1.3619
N -0.2954 -0.7404 -0.6838
C 0.8805 0.0414 -0.5412
C 1.0390 1.1478 0.2029
C 2.3309 1.8934 0.2192
O 0.0995 1.7131 0.9823
H -3.2929 -1.3632 -0.1939
H -2.1964 -2.3496 -1.1788
H -2.4386 -2.7097 0.5431
H -0.3965 -1.2141 -1.5631
H 1.7106 -0.3145 -1.1296
H 3.0514 1.4621 -0.4705
H 2.1510 2.9317 -0.0574
H 2.7496 1.8892 1.2246
H -0.5344 1.0081 1.2433

Rotational constants (GHz): 5.185, 1.196, 1.015

**CC(=O)N/C=C(\C)O, C5H9NO2**

17
CC(=O)N/C=C(\C)O
C 2.5103 1.5919 -0.3642
C 1.0520 1.4360 -0.7136
O 0.4854 2.1766 -1.4958
N 0.4193 0.3878 -0.1091
C -0.9276 0.0940 -0.3678
C -1.5991 -0.9307 0.1632
C -1.0830 -1.9549 1.1108
O -2.9203 -1.1622 -0.1301
H 3.1073 1.2249 -1.1974
H 2.7926 1.0500 0.5362
H 2.7245 2.6488 -0.2366
H 0.9396 -0.1808 0.5313
H -1.3844 0.7903 -1.0556
H -0.0379 -1.7978 1.3646
H -1.6662 -1.9378 2.0308
H -1.1836 -2.9479 0.6738
H -3.2290 -0.4884 -0.7406

Rotational constants (GHz): 4.904, 0.976, 0.822